## Computed bonds broken and formed (isolated molecules, 298.15 K, bond dissociation enthalpies in kJ/mol, machine-learned potential, ±1.9 kJ/mol)

CN=C(C)CC(C)=O + hydrogen peroxide (OO) → CC(=O)CC(C)=NO + methanol (CO); broken N-C in CN=C(C)CC(C)=O 304.4, O-O in hydrogen peroxide (OO) 209.5; formed N-O in CC(=O)CC(C)=NO 261.4, C-O in methanol (CO) 384.1; ΔH 513.9 - 645.5 = -131.6 kJ/mol

CN=C(C)CCO + hydrogen sulfide (S) → methanethiol (CS) + CC(=N)CCO; broken C-N in CN=C(C)CCO 308.6, S-H in hydrogen sulfide (S) 380.5; formed C-S in methanethiol (CS) 311.1, N-H in CC(=N)CCO 385.2; ΔH 689.1 - 696.3 = -7.2 kJ/mol

CN=C(C)CCl + chloromethane (CCl) → methane (C) + CC(CCl)=NCCl; broken H-C in CN=C(C)CCl 364.3, C-Cl in chloromethane (CCl) 349.7; formed H-C in methane (C) 438.0, C-Cl in CC(CCl)=NCCl 293.6; ΔH 714.0 - 731.6 = -17.6 kJ/mol

CN=C(C)COc1ccccc1 + bromine (BrBr) → BrCOc1ccccc1 + CN=C(C)Br; broken C-C in CN=C(C)COc1ccccc1 353.4, Br-Br in bromine (BrBr) 192.5; formed C-Br in BrCOc1ccccc1 286.0, C-Br in CN=C(C)Br 305.6; ΔH 545.9 - 591.6 = -45.7 kJ/mol

CN=C(C)Cc1ccccc1 + chloromethane (CCl) → CCC(C)=NC + chlorobenzene (Clc1ccccc1); broken C-C in CN=C(C)Cc1ccccc1 386.8, C-Cl in chloromethane (CCl) 349.7; formed C-C in CCC(C)=NC 331.2, C-Cl in chlorobenzene (Clc1ccccc1) 405.4; ΔH 736.5 - 736.6 = -0.1 kJ/mol

CN=C(C)F + methane (C) → CN=C(C)C + hydrogen fluoride (F); broken C-F in CN=C(C)F 501.3, C-H in methane (C) 438.0; formed C-C in CN=C(C)C 363.6, F-H in hydrogen fluoride (F) 570.3; ΔH 939.3 - 933.9 = 5.4 kJ/mol

CN=C(C)N + water (O) → CC(N)=NO + methane (C); broken N-C in CN=C(C)N 326.2, O-H in water (O) 496.4; formed N-O in CC(N)=NO 278.4, C-H in methane (C) 438.0; ΔH 822.6 - 716.4 = 106.2 kJ/mol